Calculated electron affinities of radicals (gas phase, 298.15 K, ±0.02 eV)

radical	anion	electron affinity (eV)
[C]#CCN=C(CC1CCC1)OC	[C-]#CCN=C(CC1CCC1)OC	3.191